Vibrations of C=C[C@@]1(Br)[C@@H](C)C[C@@H](F)CN1C(=O)NC(C)=O, C11H16BrFN2O2 (computed, gas phase, harmonic)

Frequencies (harmonic, cm-1): 30, 35, 44, 82, 87, 105, 131, 153, 181, 189, 195, 200, 248, 256, 258, 310, 320, 356, 377, 408, 424, 430, 464, 477, 515, 556, 566, 581, 649, 668, 722, 751, 768, 815, 844, 857, 921, 933, 962, 968, 995, 1009, 1027, 1046, 1055, 1066, 1084, 1118, 1138, 1157, 1174, 1184, 1214, 1238, 1308, 1313, 1314, 1328, 1354, 1361, 1379, 1383, 1400, 1415, 1418, 1420, 1449, 1461, 1482, 1487, 1492, 1507, 1514, 1538, 1675, 1759, 1779, 3034, 3046, 3055, 3063, 3071, 3073, 3112, 3123, 3134, 3148, 3150, 3166, 3178, 3198, 3246, 3562
Zero-point energy: 701 kJ/mol
Entropy at 298.15 K (vibrations below 60 cm^-1 counted as 60): 566.0 J/(mol K)
Rotational constants (GHz): 0.457, 0.337, 0.240